**Enthalpies of isomers, computed (isolated molecules, 298.15 K)**

C11H13NO3 (±0.2 kcal/mol)

isomer: enthalpy above the lowest of these (kcal/mol)
CC[C@H](O)/C=C\c1ccc([N+](=O)[O-])cc1: 2.2
CC[C@H](O)/C=C/c1ccc([N+](=O)[O-])cc1: 0.0

C13H16O2 (±0.7 kcal/mol)

CC(C)[C@H]1C[C@@H](c2ccccc2)OC1=O: 1.3
CC(C)[C@H]1C[C@@H](c2ccccc2)C(=O)O1: 0.7
CC[C@H]1C[C@H](Cc2ccccc2)C(=O)O1: 0.0

C13H14O (±0.2 kcal/mol)

C#C[C@H]1CCC[C@@H](c2ccccc2)O1: 0.3
C#C[C@H]1CCC[C@H](c2ccccc2)O1: 0.0

C8H10FNO (±0.5 kcal/mol)

C=C[C@H](CC#N)O/C=C/CF: 49.8
C=C(CC#N)CO/C=C/CF: 49.0
CC(=O)N/C=C/C=C/C=C\F: 26.1
CC(=O)N[C@@H]1C=C[C@H](F)C=C1: 15.7
CNc1ccccc1OCF: 15.3
OCC[C@H](F)c1ccncc1: 12.0
OCCc1ncccc1CF: 10.8
C[C@](N)(O)c1ccc(F)cc1: 0.0

C7H14N4O2 (±0.2 kcal/mol)

N#C[C@]1(NCCNO)N[C@H]1CCO: 1.8
N#C[C@]1(NCCNO)N[C@@H]1CCO: 0.0

C16H18O (±0.3 kcal/mol)

C#CC/C=C\CO[C@H](C=C)c1ccc(C)cc1: 1.6
C#CC/C=C/CO[C@H](C=C)c1ccc(C)cc1: 0.0

C13H13FO2 (±0.3 kcal/mol)

C=CCC(=O)/C=C\[C@H](O)c1ccc(F)cc1: 0.0
C=CCC(=O)/C=C/[C@H](O)c1ccc(F)cc1: 0.0

C9H13NO3 (±0.2 kcal/mol)

C=C[C@H](N/C=C/[C@@H]1CO1)OC(C)=O: 1.4
C=C[C@H](N/C=C/[C@H]1CO1)OC(C)=O: 0.5
C=C[C@H](N/C=C\[C@@H]1CO1)OC(C)=O: 0.1
C=C[C@H](N/C=C\[C@H]1CO1)OC(C)=O: 0.0